# Computed enthalpies of isomers (isolated molecules, 298.15 K)

## C7H11ClO (±0.4 kcal/mol)

isomer,ΔH relative to the lowest isomer listed (kcal/mol)
C=CCC/C(O)=C/CCl,0.0
C=C[C@@]1(OC)CC[C@H]1Cl,15.9

## C9H16O (±0.2 kcal/mol)

isomer,ΔH relative to the lowest isomer listed (kcal/mol)
CC(=O)[C@@H]1CC[C@H]1C(C)C,0.0
CC(=O)[C@@H]1CC[C@@H]1C(C)C,2.1

## C14H13NO2Si (±0.8 kcal/mol)

isomer,ΔH relative to the lowest isomer listed (kcal/mol)
O=[N+]([O-])c1ccc(-c2cccc(/C=C/[SiH3])c2)cc1,0.0
O=[N+]([O-])c1ccc(/C=C/c2cccc([SiH3])c2)cc1,0.8

## C12H14O2 (±0.2 kcal/mol)

isomer,ΔH relative to the lowest isomer listed (kcal/mol)
CO[C@@H]1CC[C@H](c2ccccc2)C1=O,0.0
CO[C@@H]1CC[C@@H](c2ccccc2)C1=O,1.1

## C8H16O2Si (±0.2 kcal/mol)

isomer,ΔH relative to the lowest isomer listed (kcal/mol)
CC(C)(C)[C@@H]1COC(=O)[C@H]1[SiH3],0.0
CC(C)(C)[C@@H]1COC(=O)[C@@H]1[SiH3],3.5

## C16H20F3NO (±0.9 kcal/mol)

isomer,ΔH relative to the lowest isomer listed (kcal/mol)
Cc1c(F)c([C@@H](C)C2CCCC2)cc(C(F)F)c1C(N)=O,0.0
C[C@@H]([C@@H]1Cc2cc(C(F)(F)F)ccc2CO1)N1CCCC1,19.1
C=C[C@@H]1CC[C@@H](NC)Cc2c1ccc(OC(F)(F)F)c2C,26.0